Enthalpies of homolysis of O=C(O)C1CCCN1, computed (gas phase, 298.15 K, some bonds left out, machine-learned potential, ±1.9 kJ/mol)

| bond | radicals formed | enthalpy of homolysis (kJ/mol) |
| --- | --- | --- |
| C-O | O=[C]C1CCCN1 + [OH] | 461 |
| C-H | O=C(O)C1[CH]CCN1 + [H] | 413 |
| C-H | O=C(O)C1C[CH]CN1 + [H] | 413 |
| N-H | O=C(O)C1CCC[N]1 + [H] | 397 |
| C-H | O=C(O)C1CC[CH]N1 + [H] | 390 |
| C-C | O=[C]O + [CH]1CCCN1 | 361 |
| C-H | O=C(O)[C]1CCCN1 + [H] | 328 |